**Computed bonds broken and formed (gas phase, 298.15 K, bond dissociation enthalpies in kJ/mol, from a machine-learned potential, ±2 kJ/mol)**

CS(=O)(=O)c1nccc([SiH3])n1 + chlorine, ClCl -> hydrogen chloride, Cl + CS(=O)(=O)c1ncc(Cl)c([SiH3])n1; broken H-C in CS(=O)(=O)c1nccc([SiH3])n1 477.2, Cl-Cl in chlorine, ClCl 242.0; formed H-Cl in hydrogen chloride, Cl 431.1, C-Cl in CS(=O)(=O)c1ncc(Cl)c([SiH3])n1 403.2; ΔH 719.2 - 834.3 = -115.1 kJ/mol

CS(=O)c1ccncn1 + chlorine, ClCl -> CS(=O)c1ncncc1Cl + hydrogen chloride, Cl; broken C-H in CS(=O)c1ccncn1 491.0, Cl-Cl in chlorine, ClCl 242.0; formed C-Cl in CS(=O)c1ncncc1Cl 391.1, H-Cl in hydrogen chloride, Cl 431.1; ΔH 733.0 - 822.2 = -89.2 kJ/mol